## Calculated torsional energies (isolated molecules, the rest relaxed at each angle, atoms numbered as in the SMILES, hydrogens last, from a machine-learned potential, ±0.4 kJ/mol)

### O=C1C[C@@H](C(F)(F)F)CO1

C3-C4-C5-F6 angle (degrees)	relative energy (kJ/mol)
0	17
15	13
30	6
45	1
60	0
75	4
90	10
105	16
120	17
135	13
150	6
165	1
180	0
195	4
210	10
225	16
240	17
255	13
270	6
285	1
300	0
315	4
330	10
345	16

### C=C(C)C=C=CCl

C1-C2-C4-C5 angle (degrees)	relative energy (kJ/mol)
0	13
15	13
30	13
45	15
60	18
75	22
90	26
105	26
120	21
135	14
150	7
165	2
180	0
195	2
210	7
225	14
240	21
255	26
270	26
285	22
300	18
315	15
330	13
345	13